Bond lengths and angles of COC(=O)c1cccnc1C(F)(F)F (computed, gas phase, atoms numbered as in the SMILES, hydrogens last)

{"bond": "C1-O2", "length_angstrom": 1.434}
{"bond": "O2-C3", "length_angstrom": 1.332}
{"bond": "C3=O4", "length_angstrom": 1.204}
{"bond": "C3-C5", "length_angstrom": 1.494}
{"bond": "C5:C6", "length_angstrom": 1.392}
{"bond": "C6:C7", "length_angstrom": 1.384}
{"bond": "C7:C8", "length_angstrom": 1.389}
{"bond": "C8:N9", "length_angstrom": 1.332}
{"bond": "N9:C10", "length_angstrom": 1.329}
{"bond": "C10-C11", "length_angstrom": 1.521}
{"bond": "C11-F12", "length_angstrom": 1.335}
{"bond": "C11-F13", "length_angstrom": 1.325}
{"bond": "C11-F14", "length_angstrom": 1.341}
{"bond": "C10:C5", "length_angstrom": 1.398}

{"angle": "C1-O2-C3", "value_degrees": 114.6}
{"angle": "O2-C3-O4", "value_degrees": 124.8}
{"angle": "O2-C3-C5", "value_degrees": 112.0}
{"angle": "O4-C3-C5", "value_degrees": 123.2}
{"angle": "C3-C5-C6", "value_degrees": 116.7}
{"angle": "C3-C5-C10", "value_degrees": 125.8}
{"angle": "C6-C5-C10", "value_degrees": 117.6}
{"angle": "C5-C6-C7", "value_degrees": 119.4}
{"angle": "C6-C7-C8", "value_degrees": 118.2}
{"angle": "C7-C8-N9", "value_degrees": 123.2}
{"angle": "C8-N9-C10", "value_degrees": 118.1}
{"angle": "N9-C10-C11", "value_degrees": 114.0}
{"angle": "N9-C10-C5", "value_degrees": 123.3}
{"angle": "C11-C10-C5", "value_degrees": 122.6}